Bonds broken and formed (calculated, gas phase, 298.15 K, bond dissociation enthalpies in kJ/mol, ±2 kJ/mol)

NC1NC(=O)C1OC(F)(F)F + ClCl → Cl + NC1(Cl)NC(=O)C1OC(F)(F)F
Broken: H-C in NC1NC(=O)C1OC(F)(F)F 403.0, Cl-Cl in ClCl 242.0
Formed: H-Cl in Cl 431.1, C-Cl in NC1(Cl)NC(=O)C1OC(F)(F)F 343.6
ΔH = 645.0 - 774.7 = -129.7 kJ/mol